## Geometry (calculated, isolated molecules, Å, at the energy minimum)

37
C11H19ClN2O4
H -1.235 -3.039 0.223
H 0.018 -0.951 -3.295
H -1.632 3.513 1.455
H 1.345 0.221 -3.815
C -0.764 1.780 2.492
H 2.433 -1.206 0.966
O -1.896 0.898 -1.501
C -0.724 2.911 1.441
H 0.922 -3.206 -1.167
C -1.943 1.882 -0.495
C 0.076 0.863 0.522
C 0.729 -0.185 -3.025
H 0.030 1.913 3.229
Cl 1.965 1.372 0.891
N 0.105 -2.065 1.167
H 0.658 -2.877 1.429
C -0.566 2.182 0.102
O 0.231 -2.531 -1.144
O -1.231 -2.537 1.052
H 0.122 3.568 1.621
C 0.618 -1.615 -0.130
C -1.424 -0.329 -0.988
C 2.141 -1.664 0.025
H -0.297 -0.298 2.155
N -0.556 0.569 1.707
H 0.048 2.718 -0.616
H -1.717 1.722 3.015
H -2.020 -0.637 -0.129
H -2.348 2.783 -0.953
H 3.430 -3.140 -0.031
O 2.476 -3.057 0.007
H 1.601 1.033 -1.581
C 0.071 -0.217 -0.575
H 2.616 -1.141 -0.801
C 0.863 0.267 -1.780
H -1.526 -1.061 -1.783
H -2.618 1.561 0.308

Structure: C=C[C@]1([C@@](O)(CO)NO)COC[C@H]2CCN[C@]21Cl